Computed bond dissociation enthalpies (gas phase, 298.15 K, ±2 kJ/mol):

NCNCF

bond,radicals formed,bond dissociation enthalpy (kJ/mol)
C-N,[CH2]N + [NH]CF,344.1
C-N,[NH2] + [CH2]NCF,349.6
C-N,[NH]CN + [CH2]F,385.3
C-H,N[CH]NCF + [H],386.4
C-H,NCN[CH]F + [H],416.6
N-H,NC[N]CF + [H],418.8
N-H,[NH]CNCF + [H],426.2
C-F,[CH2]NCN + [F],473.8

CC(=O)NCC(Cl)B(O)O

bond,radicals formed,bond dissociation enthalpy (kJ/mol)
C-C,[CH2]NC(C)=O + OB(O)[CH]Cl,322.8
C-Cl,CC(=O)NC[CH]B(O)O + [Cl],326.8
C-H,CC(=O)NC[C](Cl)B(O)O + [H],370.8
C-C,[CH3] + O=[C]NCC(Cl)B(O)O,376.4
C-H,CC(=O)N[CH]C(Cl)B(O)O + [H],393.6
C-N,CC([NH])=O + [CH2]C(Cl)B(O)O,407.5
C-N,C[C]=O + [NH]CC(Cl)B(O)O,407.5
C-H,[CH2]C(=O)NCC(Cl)B(O)O + [H],412.8
C-B,CC(=O)NC[CH]Cl + O[B]O,433.5
N-H,CC(=O)[N]CC(Cl)B(O)O + [H],454.9
O-H,CC(=O)NCC(Cl)B([O])O + [H],491.2
B-O,CC(=O)NCC(Cl)[B]O + [OH],629.6

CCCC(=NCc1ccc(OC)cc1)OC

bond,radicals formed,bond dissociation enthalpy (kJ/mol)
C-O,CCCC(=NCc1ccc([O])cc1)OC + [CH3],267.1
C-N,CCCC(=[N])OC + [CH2]c1ccc(OC)cc1,282.2
C-O,CCCC([O])=NCc1ccc(OC)cc1 + [CH3],302.5
C-H,CCCC(=N[CH]c1ccc(OC)cc1)OC + [H],326.5
C-C,[CH2]C + [CH2]C(=NCc1ccc(OC)cc1)OC,349.0
C-C,[CH3] + [CH2]CC(=NCc1ccc(OC)cc1)OC,378.6
C-H,CC[CH]C(=NCc1ccc(OC)cc1)OC + [H],389.2
C-C,[CH2]N=C(CCC)OC + COc1cc[c]cc1,390.7
C-C,[CH2]CC + CO[C]=NCc1ccc(OC)cc1,397.4
C-O,CCC[C]=NCc1ccc(OC)cc1 + C[O],404.1
C-H,[CH2]Oc1ccc(CN=C(CCC)OC)cc1 + [H],407.7
C-H,[CH2]OC(CCC)=NCc1ccc(OC)cc1 + [H],412.3
C-H,C[CH]CC(=NCc1ccc(OC)cc1)OC + [H],415.7
C-O,CCCC(=NCc1cc[c]cc1)OC + C[O],425.7
C-H,[CH2]CCC(=NCc1ccc(OC)cc1)OC + [H],426.0
C-H,CCCC(=NCc1c[c]c(OC)cc1)OC + [H],469.7
C-H,CCCC(=NCc1[c]cc(OC)cc1)OC + [H],472.7

C=C(C)C(O)(C#N)CO

bond,radicals formed,bond dissociation enthalpy (kJ/mol)
C-C,C=C(C)[C](O)C#N + [CH2]O,278.4
C-O,C=C(C)[C](C#N)CO + [OH],325.5
C-C,C=[C]C + N#C[C](O)CO,366.7
C-H,[CH2]C(=C)C(O)(C#N)CO + [H],370.3
C-H,C=C(C)C(O)(C#N)[CH]O + [H],407.7
C-O,[CH2]C(O)(C#N)C(=C)C + [OH],410.7
C-C,C=C(C)[C](O)CO + [C]#N,419.3
C-C,C=[C]C(O)(C#N)CO + [CH3],428.5
O-H,C=C(C)C(O)(C#N)C[O] + [H],449.4
O-H,C=C(C)C([O])(C#N)CO + [H],461.5
C-H,[CH]=C(C)C(O)(C#N)CO + [H],468.9